Bond dissociation enthalpies of CC(=O)OCN(C)C(=O)CO, computed (gas phase, 298.15 K, ±2 kJ/mol):

{"bond": "C-O", "radicals_formed": "CC([O])=O + [CH2]N(C)C(=O)CO", "bond_dissociation_enthalpy_kj_per_mol": 348.2}
{"bond": "C-H", "radicals_formed": "CC(=O)OCN(C)C(=O)[CH]O + hydrogen atom ([H])", "bond_dissociation_enthalpy_kj_per_mol": 356.8}
{"bond": "C-C", "radicals_formed": "CC(=O)OCN(C)[C]=O + [CH2]O", "bond_dissociation_enthalpy_kj_per_mol": 357.1}
{"bond": "C-N", "radicals_formed": "CC(=O)OC[N]C(=O)CO + methyl radical ([CH3])", "bond_dissociation_enthalpy_kj_per_mol": 384.9}
{"bond": "C-N", "radicals_formed": "[CH2]OC(C)=O + C[N]C(=O)CO", "bond_dissociation_enthalpy_kj_per_mol": 388.4}
{"bond": "C-O", "radicals_formed": "[CH2]C(=O)N(C)COC(C)=O + hydroxyl radical ([OH])", "bond_dissociation_enthalpy_kj_per_mol": 389.7}
{"bond": "C-N", "radicals_formed": "C[N]COC(C)=O + O=[C]CO", "bond_dissociation_enthalpy_kj_per_mol": 395.7}
{"bond": "C-C", "radicals_formed": "methyl radical ([CH3]) + CN(CO[C]=O)C(=O)CO", "bond_dissociation_enthalpy_kj_per_mol": 397.0}
{"bond": "C-H", "radicals_formed": "[CH2]N(COC(C)=O)C(=O)CO + hydrogen atom ([H])", "bond_dissociation_enthalpy_kj_per_mol": 399.5}
{"bond": "C-H", "radicals_formed": "CC(=O)O[CH]N(C)C(=O)CO + hydrogen atom ([H])", "bond_dissociation_enthalpy_kj_per_mol": 404.9}
{"bond": "C-H", "radicals_formed": "[CH2]C(=O)OCN(C)C(=O)CO + hydrogen atom ([H])", "bond_dissociation_enthalpy_kj_per_mol": 412.5}
{"bond": "C-O", "radicals_formed": "acetyl radical (C[C]=O) + CN(C[O])C(=O)CO", "bond_dissociation_enthalpy_kj_per_mol": 414.6}
{"bond": "O-H", "radicals_formed": "CC(=O)OCN(C)C(=O)C[O] + hydrogen atom ([H])", "bond_dissociation_enthalpy_kj_per_mol": 448.9}